# Computed bond lengths and angles (gas phase, atoms numbered as in the SMILES, hydrogens last)

## C=C/C=C(/C(=O)C(C)(C)C)[N+](=O)[O-]

bond,length (Å)
C1=C2,1.340
C2-C3,1.447
C3=C4,1.342
C4-C5,1.504
C5=O6,1.212
C5-C7,1.533
C7-C8,1.533
C7-C9,1.529
C7-C10,1.532
C4-N11,1.456
N11=O12,1.226
N11-O13,1.222

angle,value (degrees)
C1-C2-C3,120.6
C2-C3-C4,128.6
C3-C4-C5,121.2
C3-C4-N11,121.2
C5-C4-N11,117.4
C4-C5-O6,117.3
C4-C5-C7,121.9
O6-C5-C7,120.6
C5-C7-C8,106.1
C5-C7-C9,114.0
C5-C7-C10,108.1
C8-C7-C9,108.7
C8-C7-C10,109.1
C9-C7-C10,110.5

## C=C/C=C(\C(=O)C(C)=O)C(C)(C)C

bond,length (Å)
C1=C2,1.338
C2-C3,1.454
C3=C4,1.343
C4-C5,1.497
C5=O6,1.213
C5-C7,1.542
C7-C8,1.499
C7=O9,1.209
C4-C10,1.521
C10-C11,1.525
C10-C12,1.533
C10-C13,1.534

angle,value (degrees)
C1-C2-C3,123.0
C2-C3-C4,125.1
C3-C4-C5,118.7
C3-C4-C10,125.1
C5-C4-C10,116.2
C4-C5-O6,123.9
C4-C5-C7,117.7
O6-C5-C7,118.3
C5-C7-C8,116.0
C5-C7-O9,119.6
C8-C7-O9,124.3
C4-C10-C11,111.3
C4-C10-C12,109.9
C4-C10-C13,108.7

## C=C/C=C(/C(=O)C(C)=O)N(C)C

bond,length (Å)
C1=C2,1.341
C2-C3,1.446
C3=C4,1.353
C4-C5,1.480
C5=O6,1.219
C5-C7,1.539
C7-C8,1.500
C7=O9,1.210
C4-N10,1.417
N10-C11,1.458
N10-C12,1.457

angle,value (degrees)
C1-C2-C3,122.1
C2-C3-C4,123.9
C3-C4-C5,120.0
C3-C4-N10,120.5
C5-C4-N10,119.2
C4-C5-O6,122.1
C4-C5-C7,120.8
O6-C5-C7,117.1
C5-C7-C8,115.3
C5-C7-O9,120.9
C8-C7-O9,123.8
C4-N10-C11,113.7
C4-N10-C12,115.4
C11-N10-C12,112.2

## C=C/C=C(\C(=O)C(C)=O)c1ccncc1

bond,length (Å)
C1=C2,1.340
C2-C3,1.449
C3=C4,1.351
C4-C5,1.490
C5=O6,1.214
C5-C7,1.540
C7-C8,1.497
C7=O9,1.209
C4-C10,1.475
C10:C11,1.394
C11:C12,1.388
C12:N13,1.337
N13:C14,1.334
C14:C15,1.389
C15:C10,1.395

angle,value (degrees)
C1-C2-C3,121.4
C2-C3-C4,127.1
C3-C4-C5,121.7
C3-C4-C10,121.5
C5-C4-C10,116.8
C4-C5-O6,124.6
C4-C5-C7,116.7
O6-C5-C7,118.5
C5-C7-C8,116.6
C5-C7-O9,118.6
C8-C7-O9,124.7
C4-C10-C11,122.4
C4-C10-C15,120.4
C11-C10-C15,117.1

## C=C/C=C(/C(=O)C(C)C)C(C)C

bond,length (Å)
C1=C2,1.340
C2-C3,1.451
C3=C4,1.352
C4-C5,1.494
C5=O6,1.219
C5-C7,1.525
C7-C8,1.531
C7-C9,1.523
C4-C10,1.513
C10-C11,1.530
C10-C12,1.530

angle,value (degrees)
C1-C2-C3,122.0
C2-C3-C4,127.2
C3-C4-C5,118.8
C3-C4-C10,123.0
C5-C4-C10,118.0
C4-C5-O6,120.0
C4-C5-C7,120.8
O6-C5-C7,119.1
C5-C7-C8,108.7
C5-C7-C9,109.8
C8-C7-C9,110.6
C4-C10-C11,111.7
C4-C10-C12,112.7
C11-C10-C12,111.3